Computed conformers (isolated molecules, atoms numbered as in the SMILES, hydrogens last, ±0.1 kcal/mol)

O=C(Nc1cc2ncccc2nn1)N[C@@H]1OCS[C@H]2OCOC[C@@H]12

conformer: shape | energy above the lowest (kcal/mol)
1: O1-C2-N3-C4 1°; C2-N3-C4-C5 -2°; O1-C2-N14-C15 -20°; C2-N14-C15-O16 -83°; N14 on C15 equatorial; O20 on C19 axial; C23 on C24 equatorial; S18 on C19 equatorial; C15 on C24 axial | 0.00
2: O1-C2-N3-C4 -174°; C2-N3-C4-C5 175°; O1-C2-N14-C15 9°; C2-N14-C15-O16 65°; hydrogen bond N14-H···N13 1.92 Å | 2.77
3: O1-C2-N3-C4 171°; C2-N3-C4-C5 -172°; O1-C2-N14-C15 -14°; C2-N14-C15-O16 -84°; hydrogen bond N14-H···N13 1.90 Å | 3.80
4: O1-C2-N3-C4 -2°; C2-N3-C4-C5 1°; O1-C2-N14-C15 16°; C2-N14-C15-O16 63° | 4.05
5: O1-C2-N3-C4 -5°; C2-N3-C4-C5 -1°; O1-C2-N14-C15 148°; C2-N14-C15-O16 72°; hydrogen bond N3-H···O16 2.02 Å | 5.34

O=C(Nc1cc2ncccc2nn1)N[C@@H]1OCS[C@H]2OCOC[C@H]12

1: O1-C2-N3-C4 2°; C2-N3-C4-C5 8°; O1-C2-N14-C15 -159°; C2-N14-C15-O16 -73°; N14 on C15 axial; O20 on C19 equatorial; C23 on C24 equatorial; S18 on C19 equatorial; C15 on C24 equatorial; hydrogen bond N3-H···O16 2.11 Å | 0.00
2: O1-C2-N3-C4 -5°; C2-N3-C4-C5 13°; O1-C2-N14-C15 -16°; C2-N14-C15-O16 -119° | 2.43
3: O1-C2-N3-C4 -1°; C2-N3-C4-C5 4°; O1-C2-N14-C15 -17°; C2-N14-C15-O16 -137°; N14 on C15 axial; O20 on C19 equatorial; C23 on C24 equatorial; S18 on C19 equatorial; C15 on C24 equatorial | 2.96
4: O1-C2-N3-C4 -4°; C2-N3-C4-C5 8°; O1-C2-N14-C15 -16°; C2-N14-C15-O16 -81° | 6.85
5: O1-C2-N3-C4 -2°; C2-N3-C4-C5 8°; O1-C2-N14-C15 -10°; C2-N14-C15-O16 -82° | 7.05

O=C(Nc1cc2ncncc2cn1)S[C@@H]1C[C@@]1(/C=N\O)C(O)(F)F

1: O1-C2-N3-C4 4°; C2-N3-C4-C5 1°; O1-C2-S14-C15 13°; C2-S14-C15-C16 169°; C16-C17-C18-N19 -140°; hydrogen bond O22-H···O20 1.86 Å | 0.00
2: O1-C2-N3-C4 1°; C2-N3-C4-C5 0°; O1-C2-S14-C15 -2°; C2-S14-C15-C16 149°; C16-C17-C18-N19 49° | 1.83
3: O1-C2-N3-C4 -2°; C2-N3-C4-C5 -1°; O1-C2-S14-C15 -3°; C2-S14-C15-C16 -71°; C16-C17-C18-N19 53° | 2.76
4: O1-C2-N3-C4 -1°; C2-N3-C4-C5 2°; O1-C2-S14-C15 0°; C2-S14-C15-C16 -72°; C16-C17-C18-N19 51° | 3.13

O=C(Nc1cc2ncncc2cn1)S[C@@H]1C[C@]1(/C=N/O)C(O)(F)F

1: O1-C2-N3-C4 -5°; C2-N3-C4-C5 3°; O1-C2-S14-C15 -18°; C2-S14-C15-C16 150°; C16-C17-C18-N19 12°; hydrogen bond O22-H···O1 1.78 Å | 0.00
2: O1-C2-N3-C4 2°; C2-N3-C4-C5 -2°; O1-C2-S14-C15 4°; C2-S14-C15-C16 158°; C16-C17-C18-N19 2° | 3.85
3: O1-C2-N3-C4 -179°; C2-N3-C4-C5 -24°; O1-C2-S14-C15 -10°; C2-S14-C15-C16 147°; C16-C17-C18-N19 10°; hydrogen bond O22-H···O1 1.78 Å | 3.97
4: O1-C2-N3-C4 0°; C2-N3-C4-C5 -1°; O1-C2-S14-C15 -3°; C2-S14-C15-C16 -105°; C16-C17-C18-N19 -163°; hydrogen bond O22-H···N19 1.96 Å | 4.29
5: O1-C2-N3-C4 -1°; C2-N3-C4-C5 1°; O1-C2-S14-C15 -1°; C2-S14-C15-C16 -84°; C16-C17-C18-N19 63° | 5.10

O=C(Nc1cc2ncncc2cn1)S[C@@H]1C[C@]1(/C=N\O)C(O)(F)F

1: O1-C2-N3-C4 -3°; C2-N3-C4-C5 1°; O1-C2-S14-C15 173°; C2-S14-C15-C16 165°; C16-C17-C18-N19 129°; hydrogen bond N3-H···O20 1.83 Å | 0.00
2: O1-C2-N3-C4 3°; C2-N3-C4-C5 -2°; O1-C2-S14-C15 7°; C2-S14-C15-C16 159°; C16-C17-C18-N19 -51° | 1.55
3: O1-C2-N3-C4 0°; C2-N3-C4-C5 4°; O1-C2-S14-C15 5°; C2-S14-C15-C16 159°; C16-C17-C18-N19 -52° | 1.97
4: O1-C2-N3-C4 1°; C2-N3-C4-C5 0°; O1-C2-S14-C15 3°; C2-S14-C15-C16 -141°; C16-C17-C18-N19 120° | 2.71
5: O1-C2-N3-C4 -1°; C2-N3-C4-C5 5°; O1-C2-S14-C15 3°; C2-S14-C15-C16 -86°; C16-C17-C18-N19 121° | 2.90

O=C(Nc1cc2oncc2cc1Br)[C@@H]1COC[C@H]1OC(F)(F)F

1: O1-C2-N3-C4 2°; C2-N3-C4-C5 -9°; O1-C2-C14-C15 62°; C17-C18-O19-C20 -158°; C18-O19-C20-F21 -176° | 0.00
2: O1-C2-N3-C4 0°; C2-N3-C4-C5 0°; O1-C2-C14-C15 -145°; C17-C18-O19-C20 -151°; C18-O19-C20-F21 63°; hydrogen bond N3-H···O16 2.00 Å | 0.28
3: O1-C2-N3-C4 1°; C2-N3-C4-C5 -5°; O1-C2-C14-C15 5°; C17-C18-O19-C20 -89°; C18-O19-C20-F21 57° | 0.58
4: O1-C2-N3-C4 -2°; C2-N3-C4-C5 2°; O1-C2-C14-C15 107°; C17-C18-O19-C20 -150°; C18-O19-C20-F21 -177° | 1.07
5: O1-C2-N3-C4 -1°; C2-N3-C4-C5 0°; O1-C2-C14-C15 106°; C17-C18-O19-C20 -99°; C18-O19-C20-F21 175° | 1.35